# Calculated bond dissociation enthalpy by substituent (gas phase, 298.15 K, ±1.9 kJ/mol)

substituent	molecule	product	bond dissociation enthalpy (kJ/mol)
H	CCC(C)OC(C)=O	CC[CH]OC(C)=O + [CH3]	377.4
allyl	C=CCCC(=O)OC(C)CC	C=CCCC(=O)O[CH]CC + [CH3]	377.9
cyclobutyl	CCC(C)OC(=O)CC1CCC1	CC[CH]OC(=O)CC1CCC1 + [CH3]	377.3
chloro	CCC(C)OC(=O)CCl	CC[CH]OC(=O)CCl + [CH3]	379.5
isopropyl	CCC(C)OC(=O)CC(C)C	CC[CH]OC(=O)CC(C)C + [CH3]	377.5